Calculated conformers of C=C[C@@H](S/C=C\C(=O)OC)[S@@](C)=O (isolated molecules, atoms numbered as in the SMILES, hydrogens last, ±0.1 kcal/mol)

| conformer | shape | energy above the lowest (kcal/mol) |
| --- | --- | --- |
| 1 | C1-C2-C3-S4 122°; C2-C3-S4-C5 -168°; C3-S4-C5-C6 178°; C5-C6-C7-O8 0°; C6-C7-O9-C10 -180° | 0.00 |
| 2 | C1-C2-C3-S4 119°; C2-C3-S4-C5 61°; C3-S4-C5-C6 -177°; C5-C6-C7-O8 -2°; C6-C7-O9-C10 -180° | 0.15 |
| 3 | C1-C2-C3-S4 155°; C2-C3-S4-C5 -168°; C3-S4-C5-C6 -178°; C5-C6-C7-O8 179°; C6-C7-O9-C10 180° | 1.52 |
| 4 | C1-C2-C3-S4 120°; C2-C3-S4-C5 61°; C3-S4-C5-C6 -177°; C5-C6-C7-O8 180°; C6-C7-O9-C10 -180° | 2.21 |